**Isomers of C14H17F3N2O2S (calculated, gas phase, 298.15 K, ±4 kJ/mol)**

isomer: ΔH relative to the lowest isomer listed (kJ/mol)
FC(F)(F)Oc1ccc(CCC[C@@H]2NO[C@H]3CCS[C@@H]23)cn1: 0
CS[C@@]12CC[C@](CNc3ccon3)(C(C)=O)[C@]1(C(F)(F)F)C2: 58